Reaction enthalpies from bond strengths (calculated, gas phase, 298.15 K, bond dissociation enthalpies in kJ/mol, ±2 kJ/mol):

C=CC1CC(=O)N(S)C1 + OO (hydrogen peroxide) → C=CO (vinyl alcohol) + O=C1CC(O)CN1S
Broken: C-C in C=CC1CC(=O)N(S)C1 415, O-O in OO (hydrogen peroxide) 210
Formed: C-O in C=CO (vinyl alcohol) 459, C-O in O=C1CC(O)CN1S 392
ΔH = 625 - 851 = -226 kJ/mol